Bonds broken and formed, calculated (gas phase, 298.15 K, bond dissociation enthalpies in kJ/mol, from a machine-learned potential, ±2 kJ/mol)

CSc1ccc(Br)nn1 + O -> CSc1ccc(O)nn1 + Br: ΔH -24.8 kJ/mol
  broken: C-Br in CSc1ccc(Br)nn1 325.1, O-H in O 496.4
  formed: C-O in CSc1ccc(O)nn1 481.6, Br-H in Br 364.7

CSc1ccc(C)nn1 + OO -> O + CSc1ccc(CO)nn1: ΔH -258.2 kJ/mol
  broken: H-C in CSc1ccc(C)nn1 380.6, O-O in OO 209.5
  formed: H-O in O 496.4, C-O in CSc1ccc(CO)nn1 351.9

CSc1ccc(C=O)nn1 + ClCl -> CSc1ccc(Cl)nn1 + O=CCl: ΔH -93.3 kJ/mol
  broken: C-C in CSc1ccc(C=O)nn1 400.3, Cl-Cl in ClCl 242.0
  formed: C-Cl in CSc1ccc(Cl)nn1 388.5, C-Cl in O=CCl 347.1

CSc1ccc(CN)nn1 + S -> NCc1ccc(S)nn1 + CS: ΔH 18.7 kJ/mol
  broken: C-S in CSc1ccc(CN)nn1 358.4, S-H in S 380.5
  formed: C-S in NCc1ccc(S)nn1 359.9, S-H in CS 360.3